## Conformers, computed (gas phase, atoms numbered as in the SMILES, hydrogens last, from a machine-learned potential, ±0.4 kJ/mol)

### FC(F)(F)[C@H]1CCCC[C@H]1S

| conformer | shape | relative energy (kJ/mol) |
| --- | --- | --- |
| 1 | F1-C2-C5-C6 -173°; C9-C10-S11-H22 -170°; C2 on C5 equatorial; S11 on C10 axial | 0.00 |
| 2 | F1-C2-C5-C6 -174°; C9-C10-S11-H22 -51°; C2 on C5 equatorial; S11 on C10 axial | 4.09 |
| 3 | F1-C2-C5-C6 163°; C9-C10-S11-H22 61°; C2 on C5 axial; S11 on C10 equatorial | 10.98 |
| 4 | F1-C2-C5-C6 -79°; C9-C10-S11-H22 177°; C2 on C5 axial; S11 on C10 equatorial | 14.95 |
| 5 | F1-C2-C5-C6 177°; C9-C10-S11-H22 61° | 31.59 |

### FC(F)(F)[C@H]1CCCC[C@@H]1S

| conformer | shape | relative energy (kJ/mol) |
| --- | --- | --- |
| 1 | F1-C2-C5-C6 -72°; C9-C10-S11-H22 172°; C2 on C5 equatorial; S11 on C10 equatorial | 0.00 |
| 2 | F1-C2-C5-C6 -71°; C9-C10-S11-H22 43°; C2 on C5 equatorial; S11 on C10 equatorial | 2.34 |
| 3 | F1-C2-C5-C6 175°; C9-C10-S11-H22 168°; C2 on C5 axial; S11 on C10 axial | 3.15 |
| 4 | F1-C2-C5-C6 176°; C9-C10-S11-H22 -60°; C2 on C5 axial; S11 on C10 axial | 3.53 |
| 5 | F1-C2-C5-C6 175°; C9-C10-S11-H22 61°; C2 on C5 axial; S11 on C10 axial | 4.52 |